# Computed bonds broken and formed (gas phase, 298.15 K, bond dissociation enthalpies in kJ/mol, machine-learned potential, ±2 kJ/mol)

CC(C)C(N)C(=O)OCS + N (ammonia) → CC(C)C(N)C(=O)OCN + S (hydrogen sulfide): ΔH -3.3 kJ/mol
  broken: C-S in CC(C)C(N)C(=O)OCS 312.1, N-H in N (ammonia) 448.6
  formed: C-N in CC(C)C(N)C(=O)OCN 383.5, S-H in S (hydrogen sulfide) 380.5